# Conformers (computed, isolated molecules, atoms numbered as in the SMILES, hydrogens last, ±0.1 kcal/mol)

## C[Si](C)(C)/C=C\C=N/c1ccc(Cl)cc1

conformer: shape, energy above the lowest (kcal/mol)
- 1: C1-Si2-C5-C6 177°; C5-C6-C7-N8 -176°; C7-N8-C9-C10 65°, 0.00
- 2: C1-Si2-C5-C6 -180°; C5-C6-C7-N8 -180°; C7-N8-C9-C10 -92°, 0.17
- 3: C1-Si2-C5-C6 -113°; C5-C6-C7-N8 175°; C7-N8-C9-C10 -64°, 0.56

## CN(CCO)[C@H]1CC[C@](O)([N+](=O)[O-])[C@H]1N

- 1: C1-N2-C3-C4 -80°; N2-C3-C4-O5 -55°; C3-C4-O5-H23 47°; C1-N2-C6-C7 49°; C8-C9-O10-H29 142°; hydrogen bond O10-H···N15 1.92 Å, 0.00
- 2: C1-N2-C3-C4 -69°; N2-C3-C4-O5 -55°; C3-C4-O5-H23 35°; C1-N2-C6-C7 -44°; C8-C9-O10-H29 148°; hydrogen bond O5-H···N2 2.26 Å; hydrogen bond O10-H···N15 1.99 Å, 0.77
- 3: C1-N2-C3-C4 141°; N2-C3-C4-O5 -56°; C3-C4-O5-H23 47°; C1-N2-C6-C7 172°; C8-C9-O10-H29 134°; hydrogen bond O10-H···N15 1.86 Å; hydrogen bond N15-H···N2 2.24 Å, 1.57
- 4: C1-N2-C3-C4 86°; N2-C3-C4-O5 -69°; C3-C4-O5-H23 -179°; C1-N2-C6-C7 84°; C8-C9-O10-H29 151°; hydrogen bond O10-H···N15 2.04 Å; hydrogen bond N15-H···N2 2.16 Å, 2.18
- 5: C1-N2-C3-C4 -147°; N2-C3-C4-O5 50°; C3-C4-O5-H23 -30°; C1-N2-C6-C7 40°; C8-C9-O10-H29 137°; hydrogen bond O5-H···N2 2.20 Å; hydrogen bond O10-H···N15 1.90 Å, 2.32

## CN(CCO)[C@H]1CC[C@](O)([N+](=O)[O-])[C@@H]1N

- 1: C1-N2-C3-C4 87°; N2-C3-C4-O5 51°; C3-C4-O5-H23 -45°; C1-N2-C6-C7 73°; C8-C9-O10-H29 -179°; hydrogen bond O5-H···N2 2.16 Å, 0.00
- 2: C1-N2-C3-C4 -158°; N2-C3-C4-O5 55°; C3-C4-O5-H23 -39°; C1-N2-C6-C7 -60°; C8-C9-O10-H29 -143°; hydrogen bond O5-H···N2 2.27 Å; hydrogen bond O10-H···O12 1.93 Å, 1.71
- 3: C1-N2-C3-C4 100°; N2-C3-C4-O5 69°; C3-C4-O5-H23 -179°; C1-N2-C6-C7 74°; C8-C9-O10-H29 176°, 1.82
- 4: C1-N2-C3-C4 -136°; N2-C3-C4-O5 52°; C3-C4-O5-H23 -44°; C1-N2-C6-C7 64°; C8-C9-O10-H29 178°; hydrogen bond O5-H···N2 2.23 Å, 3.15
- 5: C1-N2-C3-C4 69°; N2-C3-C4-O5 74°; C3-C4-O5-H23 177°; C1-N2-C6-C7 -41°; C8-C9-O10-H29 -177°, 4.26

## CN(CCO)[C@H]1CC[C@@](O)([N+](=O)[O-])[C@H]1N

- 1: C1-N2-C3-C4 79°; N2-C3-C4-O5 56°; C3-C4-O5-H23 -39°; C1-N2-C6-C7 -179°; C8-C9-O10-H29 56°; hydrogen bond O5-H···N2 2.26 Å, 0.00
- 2: C1-N2-C3-C4 -82°; N2-C3-C4-O5 -52°; C3-C4-O5-H23 45°; C1-N2-C6-C7 57°; C8-C9-O10-H29 167°; hydrogen bond O5-H···N2 2.20 Å, 0.47
- 3: C1-N2-C3-C4 -66°; N2-C3-C4-O5 -172°; C3-C4-O5-H23 67°; C1-N2-C6-C7 55°; C8-C9-O10-H29 179°; hydrogen bond N15-H···N2 2.29 Å, 2.28
- 4: C1-N2-C3-C4 -58°; N2-C3-C4-O5 -69°; C3-C4-O5-H23 179°; C1-N2-C6-C7 178°; C8-C9-O10-H29 50°; hydrogen bond N15-H···N2 2.28 Å, 2.50

## C(=C/[C@H]1CCCCS1)/c1cc(CNc2ccccc2)cnn1

- 1: C1-C2-C3-C4 95°; C2-C1-C9-C10 162°; C10-C11-C12-N13 -6°; C11-C12-N13-C14 -85°; C12-N13-C14-C15 -163°; C2 on C3 axial, 0.00
- 2: C1-C2-C3-C4 94°; C2-C1-C9-C10 -18°; C10-C11-C12-N13 6°; C11-C12-N13-C14 -81°; C12-N13-C14-C15 13°; C2 on C3 axial, 0.35
- 3: C1-C2-C3-C4 95°; C2-C1-C9-C10 162°; C10-C11-C12-N13 48°; C11-C12-N13-C14 177°; C12-N13-C14-C15 -164°; C2 on C3 axial, 1.28
- 4: C1-C2-C3-C4 108°; C2-C1-C9-C10 -38°; C10-C11-C12-N13 142°; C11-C12-N13-C14 -83°; C12-N13-C14-C15 -161°; C2 on C3 axial, 2.65

## C(=C\[C@H]1CCCCS1)/c1cc(CNc2ccccc2)cnn1

- 1: C1-C2-C3-C4 14°; C2-C1-C9-C10 16°; C10-C11-C12-N13 8°; C11-C12-N13-C14 60°; C12-N13-C14-C15 21°; C2 on C3 axial, 0.00
- 2: C1-C2-C3-C4 6°; C2-C1-C9-C10 -4°; C10-C11-C12-N13 -75°; C11-C12-N13-C14 -171°; C12-N13-C14-C15 -20°; C2 on C3 axial, 1.48
- 3: C1-C2-C3-C4 7°; C2-C1-C9-C10 3°; C10-C11-C12-N13 -107°; C11-C12-N13-C14 -75°; C12-N13-C14-C15 135°; C2 on C3 axial, 2.30
- 4: C1-C2-C3-C4 0°; C2-C1-C9-C10 13°; C10-C11-C12-N13 -8°; C11-C12-N13-C14 -83°; C12-N13-C14-C15 18°, 4.12
- 5: C1-C2-C3-C4 119°; C2-C1-C9-C10 -177°; C10-C11-C12-N13 110°; C11-C12-N13-C14 -172°; C12-N13-C14-C15 163°, 5.27